Geometry, calculated (gas phase, Å, at the energy minimum)

24
C8H13FO2
H 2.19 2.44 0.55
H -2.33 -1.57 0.20
H -0.53 -2.98 -0.73
F 0.75 3.34 1.60
C -1.62 -0.80 0.49
H -1.55 -1.27 -2.23
H -0.76 1.79 0.32
C 0.26 1.65 -0.05
H 0.55 -2.48 0.59
C 0.65 0.18 -0.04
H 0.35 2.11 -1.03
C 1.21 2.22 0.98
H -2.14 0.16 0.46
H 1.06 -2.29 -1.09
H 1.53 0.02 -0.68
H -0.00 -0.49 -2.56
C 1.36 1.06 1.96
H -1.32 -0.99 1.52
C -0.42 -0.84 -0.45
C 0.21 -2.23 -0.42
H -1.36 0.45 -1.93
O 1.07 -0.09 1.32
O 1.68 1.12 3.11
C -0.86 -0.51 -1.88

Structure: CC(C)(C)[C@H]1C[C@@H](F)C(=O)O1

32
C12H15F3N2
C 2.09 -2.82 -0.09
H 2.92 -2.36 -0.66
C -0.92 1.04 0.12
C -3.28 0.57 0.44
F -0.96 4.09 -0.10
H 2.62 -0.20 -0.24
H 0.36 -3.17 -2.05
C -2.98 -0.76 0.72
H -3.77 -1.46 0.96
H 1.10 -1.01 1.37
H 1.58 1.41 1.36
H 1.21 -1.63 -2.32
H -0.50 -1.64 -1.83
C 0.46 -2.14 -1.70
C 1.54 1.43 0.26
H 2.35 -2.82 0.96
H 2.35 2.06 -0.10
H 2.01 -3.86 -0.42
H -4.30 0.91 0.46
F 1.13 4.11 0.36
C 0.78 -0.85 0.33
C -0.63 -0.30 0.37
C 0.01 3.38 0.47
N 0.82 -2.16 -0.29
F -0.26 3.29 1.78
H -2.51 2.49 -0.07
C -2.26 1.46 0.14
C 0.20 2.02 -0.18
H -1.41 -2.22 0.86
C -1.67 -1.19 0.68
N 1.66 0.11 -0.33
H 0.25 2.21 -1.25

Structure: CN(C)[C@H]1NC[C@H](C(F)(F)F)c2ccccc21